Electron affinities of radicals, computed (isolated molecules, 298.15 K, from a machine-learned potential, ±0.7 kcal/mol)

{"radical": "CC(C)(C)C1SCCCC1[N]C(=O)N(CO)c1cncnn1", "anion": "CC(C)(C)C1SCCCC1[N-]C(=O)N(CO)c1cncnn1", "electron_affinity_kcal_per_mol": 80.5}